Calculated reaction enthalpies from bond strengths (gas phase, 298.15 K, bond dissociation enthalpies in kcal/mol, ±0.6 kcal/mol):

O=C(OCBr)c1cccc(Cc2ccccc2)c1 + ammonia (N) → Nc1cccc(C(=O)OCBr)c1 + toluene (Cc1ccccc1)
Broken: C-C in O=C(OCBr)c1cccc(Cc2ccccc2)c1 91.3, N-H in ammonia (N) 107.2
Formed: C-N in Nc1cccc(C(=O)OCBr)c1 103.2, C-H in toluene (Cc1ccccc1) 89.5
ΔH = 198.5 - 192.7 = 5.8 kcal/mol

CC(=O)C1CCC(=O)C(O)C1 + chloromethane (CCl) → acetone (CC(C)=O) + O=C1CCC(Cl)CC1O
Broken: C-C in CC(=O)C1CCC(=O)C(O)C1 82.2, C-Cl in chloromethane (CCl) 83.6
Formed: C-C in acetone (CC(C)=O) 84.2, C-Cl in O=C1CCC(Cl)CC1O 85.0
ΔH = 165.8 - 169.2 = -3.4 kcal/mol